**Computed electron affinities of radicals (isolated molecules, 298.15 K, ±0.4 kcal/mol)**

| radical | anion | electron affinity (kcal/mol) |
| --- | --- | --- |
| [CH2]C(=O)[SiH2]COC(F)(F)F | [CH2-]C(=O)[SiH2]COC(F)(F)F | 60.6 |
| [CH2]C(=O)[SiH2]CS | [CH2-]C(=O)[SiH2]CS | 58.1 |
| CC(=O)[SiH2]C[S] | CC(=O)[SiH2]C[S-] | 58.5 |